Relaxed molecules, computed positions (Å). Atoms in the order of the SMILES, hydrogens last

22
C9H10BrNO
O -1.858 1.080 3.436
C -0.821 0.915 2.839
N -0.664 0.091 1.754
C -1.751 -0.710 1.340
Br -1.626 -2.554 2.049
C 0.655 -0.191 1.209
C 0.700 -0.021 -0.288
C 0.925 -1.117 -1.115
C 0.962 -0.960 -2.498
C 0.768 0.295 -3.060
C 0.537 1.394 -2.237
C 0.501 1.235 -0.859
H 0.111 1.438 3.098
H -1.765 -0.833 0.263
H -2.675 -0.309 1.734
H 0.942 -1.211 1.474
H 1.355 0.491 1.691
H 1.069 -2.096 -0.675
H 1.138 -1.818 -3.132
H 0.796 0.418 -4.133
H 0.385 2.373 -2.671
H 0.315 2.090 -0.220

Bonds of each atom but hydrogen, with their lengths:
O1: C2 1.208
C2: O1 1.208, N3 1.371, H13 1.100
N3: C2 1.371, C4 1.412, C6 1.455
C4: N3 1.412, Br5 1.980, H14 1.084, H15 1.082
Br5: C4 1.980
C6: N3 1.455, C7 1.507, H16 1.092, H17 1.090
C7: C6 1.507, C8 1.391, C12 1.394
C8: C7 1.391, C9 1.392, H18 1.083
C9: C8 1.392, C10 1.389, H19 1.081
C10: C9 1.389, C11 1.392, H20 1.080
C11: C10 1.392, C12 1.388, H21 1.082
C12: C7 1.394, C11 1.388, H22 1.083

Double bond: O1=C2
Aromatic bonds: C7:C8, C7:C12, C8:C9, C9:C10, C10:C11, C11:C12

SMILES: O=CN(CBr)Cc1ccccc1

33
C14H18O
C -2.258 3.059 -2.204
C -0.834 2.947 -1.665
C -0.644 1.728 -0.800
C 0.226 0.770 -1.166
C 0.506 -0.516 -0.514
C -0.475 -1.284 0.130
C -0.166 -2.496 0.717
C 1.141 -2.986 0.675
O 1.344 -4.187 1.282
C 2.656 -4.709 1.238
C 2.130 -2.254 0.026
C 1.797 -1.037 -0.566
C -1.469 1.688 0.443
C -1.251 2.758 1.485
C -0.860 1.335 1.767
H -2.981 3.126 -1.391
H -2.510 2.188 -2.809
H -2.370 3.948 -2.823
H -0.609 3.842 -1.078
H -0.127 2.916 -2.494
H 0.821 0.964 -2.054
H -1.495 -0.931 0.155
H -0.924 -3.092 1.206
H 2.620 -5.658 1.763
H 3.364 -4.044 1.737
H 2.981 -4.876 0.210
H 3.146 -2.612 -0.033
H 2.571 -0.477 -1.076
H -2.503 1.396 0.308
H -2.116 3.163 1.987
H -0.452 3.463 1.309
H -1.457 0.769 2.466
H 0.193 1.099 1.774

Bonds of each atom but hydrogen, with their lengths:
C1: C2 1.527, H16 1.090, H17 1.090, H18 1.089
C2: C1 1.527, C3 1.507, H19 1.094, H20 1.090
C3: C2 1.507, C4 1.345, C13 1.492
C4: C3 1.345, C5 1.469, H21 1.086
C5: C4 1.469, C6 1.402, C12 1.393
C6: C5 1.402, C7 1.382, H22 1.080
C7: C6 1.382, C8 1.396, H23 1.081
C8: C7 1.396, O9 1.361, C11 1.391
O9: C8 1.361, C10 1.413
C10: O9 1.413, H24 1.085, H25 1.092, H26 1.091
C11: C8 1.391, C12 1.394, H27 1.079
C12: C5 1.393, C11 1.394, H28 1.083
C13: C3 1.492, C14 1.509, C15 1.499, H29 1.083
C14: C13 1.509, C15 1.502, H30 1.079, H31 1.080
C15: C13 1.499, C14 1.502, H32 1.080, H33 1.079

Double bond: C3=C4
Aromatic bonds: C5:C6, C5:C12, C6:C7, C7:C8, C8:C11, C11:C12

SMILES: CC/C(=C/c1ccc(OC)cc1)C1CC1

29
C12H16S
C -0.058 -2.169 0.376
C 0.108 -1.948 -1.020
C 0.160 -0.625 -1.356
C 0.323 -0.025 -2.705
C 1.438 1.018 -2.973
C 0.479 1.714 -3.963
C -0.689 1.025 -3.228
S 0.002 0.359 0.057
C -0.134 -1.013 1.101
C -0.307 -0.857 2.567
C 0.676 0.017 3.388
C -0.510 0.411 4.294
C -1.453 0.019 3.137
H -0.120 -3.145 0.834
H 0.189 -2.736 -1.754
H 0.406 -0.838 -3.428
H 1.600 1.632 -2.088
H 2.395 0.651 -3.337
H 0.489 2.800 -4.004
H 0.598 1.316 -4.970
H -1.052 1.642 -2.405
H -1.537 0.665 -3.807
H -0.360 -1.853 3.010
H 1.538 -0.474 3.833
H 1.013 0.867 2.793
H -0.553 1.431 4.665
H -0.609 -0.279 5.131
H -1.640 0.869 2.481
H -2.395 -0.471 3.369

Bonds of each atom but hydrogen, with their lengths:
C1: C2 1.423, C9 1.367, H14 1.080
C2: C1 1.423, C3 1.366, H15 1.080
C3: C2 1.366, C4 1.485, S8 1.729
C4: C3 1.485, C5 1.550, C7 1.549, H16 1.091
C5: C4 1.550, C6 1.544, H17 1.089, H18 1.088
C6: C5 1.544, C7 1.542, H19 1.087, H20 1.089
C7: C4 1.549, C6 1.542, H21 1.091, H22 1.088
S8: C3 1.729, C9 1.729
C9: C1 1.367, S8 1.729, C10 1.484
C10: C9 1.484, C11 1.551, C13 1.551, H23 1.091
C11: C10 1.551, C12 1.544, H24 1.087, H25 1.091
C12: C11 1.544, C13 1.543, H26 1.086, H27 1.089
C13: C10 1.551, C12 1.543, H28 1.090, H29 1.087

Aromatic bonds: C1:C2, C1:C9, C2:C3, C3:S8, S8:C9

SMILES: c1cc(C2CCC2)sc1C1CCC1

16
C5H7FO2S
C -0.237 -1.533 -1.988
S 1.224 -1.297 -0.958
O 1.899 -2.612 -0.876
C 0.346 -1.159 0.595
C -0.135 -0.043 1.159
C -0.101 1.242 0.442
O 0.107 1.315 -0.755
C -0.314 2.526 1.215
F -0.564 2.292 2.551
H -0.782 -2.397 -1.616
H 0.138 -1.729 -2.989
H -0.838 -0.629 -1.973
H 0.363 -2.109 1.119
H -0.532 -0.066 2.163
H -1.160 3.062 0.786
H 0.584 3.137 1.125

Bonds of each atom but hydrogen, with their lengths:
C1: S2 1.803, H10 1.087, H11 1.087, H12 1.086
S2: C1 1.803, O3 1.480, C4 1.789
O3: S2 1.480
C4: S2 1.789, C5 1.340, H13 1.085
C5: C4 1.340, C6 1.472, H14 1.080
C6: C5 1.472, O7 1.217, C8 1.514
O7: C6 1.217
C8: C6 1.514, F9 1.379, H15 1.090, H16 1.090
F9: C8 1.379

Double bonds: S2=O3, C4=C5, C6=O7

SMILES: C[S@](=O)/C=C\C(=O)CF

15
C6H5BrO3
C 2.424 2.320 1.660
C 1.786 1.311 1.509
C 1.019 0.086 1.344
C 0.476 -0.097 -0.050
O 0.553 0.661 -0.967
O -0.114 -1.334 -0.128
C -0.996 -1.634 -1.151
O -1.017 -2.743 -1.583
C -1.947 -0.555 -1.598
Br -2.814 0.297 -0.091
H 2.985 3.212 1.787
H 0.164 0.067 2.022
H 1.621 -0.791 1.585
H -1.425 0.222 -2.141
H -2.717 -1.020 -2.200

Bonds of each atom but hydrogen, with their lengths:
C1: C2 1.203, H11 1.061
C2: C1 1.203, C3 1.455
C3: C2 1.455, C4 1.507, H12 1.091, H13 1.091
C4: C3 1.507, O5 1.192, O6 1.373
O5: C4 1.192
O6: C4 1.373, C7 1.384
C7: O6 1.384, O8 1.190, C9 1.506
O8: C7 1.190
C9: C7 1.506, Br10 1.936, H14 1.082, H15 1.082
Br10: C9 1.936

Double bonds: C4=O5, C7=O8
Triple bond: C1#C2

SMILES: C#CCC(=O)OC(=O)CBr

23
C11H8N2OS
C -4.663 -0.374 -2.343
S -4.031 -1.374 -0.982
C -2.464 -0.660 -0.780
C -1.462 -0.947 0.095
C -0.447 -0.012 -0.248
C 0.880 0.156 0.360
C 1.282 -0.666 1.412
C 2.534 -0.514 1.988
C 3.398 0.471 1.511
C 4.695 0.633 2.102
N 5.741 0.761 2.580
C 3.003 1.299 0.456
C 1.752 1.140 -0.114
N -0.814 0.764 -1.241
O -2.103 0.353 -1.585
H -5.660 -0.759 -2.541
H -4.042 -0.491 -3.225
H -4.721 0.671 -2.057
H -1.460 -1.702 0.857
H 0.618 -1.431 1.787
H 2.846 -1.151 2.804
H 3.679 2.058 0.092
H 1.439 1.774 -0.930

Bonds of each atom but hydrogen, with their lengths:
C1: S2 1.803, H16 1.087, H17 1.085, H18 1.085
S2: C1 1.803, C3 1.734
C3: S2 1.734, C4 1.361, O15 1.343
C4: C3 1.361, C5 1.422, H19 1.073
C5: C4 1.422, C6 1.469, N14 1.313
C6: C5 1.469, C7 1.394, C13 1.398
C7: C6 1.394, C8 1.387, H20 1.080
C8: C7 1.387, C9 1.394, H21 1.081
C9: C8 1.394, C10 1.434, C12 1.398
C10: C9 1.434, N11 1.157
N11: C10 1.157
C12: C9 1.398, C13 1.384, H22 1.080
C13: C6 1.398, C12 1.384, H23 1.080
N14: C5 1.313, O15 1.396
O15: C3 1.343, N14 1.396

Triple bond: C10#N11
Aromatic bonds: C3:C4, C3:O15, C4:C5, C5:N14, C6:C7, C6:C13, C7:C8, C8:C9, C9:C12, C12:C13, N14:O15

SMILES: CSc1cc(-c2ccc(C#N)cc2)no1

15
C4H6FNO3
O -1.176 -1.384 -1.761
C -0.228 -0.671 -1.541
O 0.773 -0.479 -2.423
N -0.032 0.045 -0.388
C 1.137 0.816 -0.152
F 2.134 0.042 0.431
C -0.997 -0.110 0.657
C -0.625 -0.033 2.062
O -1.295 1.058 1.391
H 0.538 -1.012 -3.190
H 1.526 1.203 -1.084
H 0.892 1.613 0.543
H -1.837 -0.703 0.329
H -1.221 -0.545 2.805
H 0.408 0.159 2.321

Bonds of each atom but hydrogen, with their lengths:
O1: C2 1.206
C2: O1 1.206, O3 1.348, N4 1.371
O3: C2 1.348, H10 0.963
N4: C2 1.371, C5 1.420, C7 1.431
C5: N4 1.420, F6 1.390, H11 1.082, H12 1.085
F6: C5 1.390
C7: N4 1.431, C8 1.455, O9 1.411, H13 1.079
C8: C7 1.455, O9 1.445, H14 1.081, H15 1.082
O9: C7 1.411, C8 1.445

Double bond: O1=C2

SMILES: O=C(O)N(CF)[C@H]1CO1

23
C8H13NSi
C -1.153 -1.275 -0.855
Si -0.399 0.433 -0.861
C 1.184 0.441 -1.850
C -1.600 1.667 -1.592
C -0.048 0.931 0.910
C -0.883 0.381 2.075
C 0.317 -0.080 1.982
C 1.412 -0.945 2.478
C 1.953 -1.778 1.400
N 2.360 -2.421 0.530
H -1.417 -1.578 -1.869
H -0.456 -2.015 -0.459
H -2.061 -1.306 -0.251
H 0.988 0.222 -2.901
H 1.678 1.413 -1.802
H 1.879 -0.312 -1.476
H -2.541 1.675 -1.040
H -1.190 2.677 -1.563
H -1.825 1.431 -2.633
H 0.353 1.938 1.057
H -1.835 0.418 2.570
H 2.224 -0.329 2.867
H 1.062 -1.588 3.285

Bonds of each atom but hydrogen, with their lengths:
C1: Si2 1.867, H11 1.091, H12 1.091, H13 1.091
Si2: C1 1.867, C3 1.867, C4 1.871, C5 1.873
C3: Si2 1.867, H14 1.091, H15 1.091, H16 1.091
C4: Si2 1.871, H17 1.091, H18 1.090, H19 1.091
C5: Si2 1.873, C6 1.535, C7 1.518, H20 1.094
C6: C5 1.535, C7 1.289, H21 1.074
C7: C5 1.518, C6 1.289, C8 1.481
C8: C7 1.481, C9 1.466, H22 1.091, H23 1.090
C9: C8 1.466, N10 1.156
N10: C9 1.156

Double bond: C6=C7
Triple bond: C9#N10

SMILES: C[Si](C)(C)[C@H]1C=C1CC#N